Reaction enthalpies from bond strengths (computed, gas phase, 298.15 K, bond dissociation enthalpies in kJ/mol, ±3 kJ/mol)

FC(F)(F)c1ccc2cccc(Br)c2c1 + O -> Oc1ccc2cccc(Br)c2c1 + FC(F)F; broken C-C in FC(F)(F)c1ccc2cccc(Br)c2c1 462.8, O-H in O 496.4; formed C-O in Oc1ccc2cccc(Br)c2c1 470.3, C-H in FC(F)F 446.1; ΔH 959.2 - 916.4 = 42.8 kJ/mol

Cc1c[nH]c2cc(Cc3ccccc3)ccc12 + OO -> OCc1c[nH]c2cc(Cc3ccccc3)ccc12 + O; broken C-H in Cc1c[nH]c2cc(Cc3ccccc3)ccc12 373.1, O-O in OO 209.5; formed C-O in OCc1c[nH]c2cc(Cc3ccccc3)ccc12 341.0, H-O in O 496.4; ΔH 582.6 - 837.4 = -254.8 kJ/mol